**Bond dissociation enthalpy by substituent, calculated (gas phase, 298.15 K, from a machine-learned potential, ±0.5 kcal/mol)**

substituent      molecule              product                         bond dissociation enthalpy (kcal/mol)
carbamoyl        NC(=O)CNC(=O)NCBr     [NH]C(=O)NCC(N)=O + [CH2]Br     91.8
phenyl           O=C(NCBr)NCc1ccccc1   [NH]C(=O)NCc1ccccc1 + [CH2]Br   91.7
vinyl            C=CCNC(=O)NCBr        C=CCNC([NH])=O + [CH2]Br        91.8
carboxy          O=C(O)CNC(=O)NCBr     [NH]C(=O)NCC(=O)O + [CH2]Br     91.9
cyclopropyl      O=C(NCBr)NCC1CC1      [NH]C(=O)NCC1CC1 + [CH2]Br      91.8
acetamido        CC(=O)NCNC(=O)NCBr    CC(=O)NCNC([NH])=O + [CH2]Br    93.0
dimethylamino    CN(C)CNC(=O)NCBr      CN(C)CNC([NH])=O + [CH2]Br      93.9
methylthio       CSCNC(=O)NCBr         CSCNC([NH])=O + [CH2]Br         92.2
chloro           O=C(NCCl)NCBr         [NH]C(=O)NCCl + [CH2]Br         92.2
ethyl            CCCNC(=O)NCBr         CCCNC([NH])=O + [CH2]Br         91.8
acetyl           CC(=O)CNC(=O)NCBr     CC(=O)CNC([NH])=O + [CH2]Br     92.5
hydroxy          O=C(NCO)NCBr          [NH]C(=O)NCO + [CH2]Br          92.3
ethynyl          C#CCNC(=O)NCBr        C#CCNC([NH])=O + [CH2]Br        91.9
trifluoromethyl  O=C(NCBr)NCC(F)(F)F   [NH]C(=O)NCC(F)(F)F + [CH2]Br   92.3
benzyl           O=C(NCBr)NCCc1ccccc1  [NH]C(=O)NCCc1ccccc1 + [CH2]Br  92.2
aminomethyl      NCCNC(=O)NCBr         [NH]C(=O)NCCN + [CH2]Br         91.4
amino            NCNC(=O)NCBr          [NH]C(=O)NCN + [CH2]Br          91.9
formyl           O=CCNC(=O)NCBr        [NH]C(=O)NCC=O + [CH2]Br        92.5
mercapto         O=C(NCS)NCBr          [NH]C(=O)NCS + [CH2]Br          92.2
cyano            N#CCNC(=O)NCBr        N#CCNC([NH])=O + [CH2]Br        92.6